Calculated vibrations (isolated molecules, harmonic):

CC(=O)O[C@@H](N)CCO, C5H11NO3

Harmonic vibrations (cm^-1): 46, 65, 81, 95, 175, 216, 266, 288, 348, 408, 442, 482, 545, 612, 635, 655, 852, 860, 894, 955, 971, 1000, 1040, 1056, 1073, 1109, 1187, 1194, 1251, 1283, 1334, 1354, 1390, 1395, 1415, 1448, 1464, 1480, 1481, 1488, 1522, 1670, 1793, 2998, 3045, 3066, 3100, 3104, 3114, 3141, 3182, 3510, 3602, 3737
Zero-point energy: 448 kJ/mol
Entropy at 298.15 K (vibrations below 60 cm^-1 counted as 60): 420.2 J/(mol K)
Rotational constants (GHz): 3.677, 0.821, 0.732

CO[C@@H]1C[C@@H]2OCCC[C@@H]2CN1C, C10H19NO2

Harmonic vibrations (cm^-1): 76, 93, 120, 170, 183, 196, 225, 267, 308, 321, 342, 349, 373, 383, 449, 463, 495, 557, 594, 661, 688, 798, 823, 875, 884, 905, 941, 956, 987, 1016, 1037, 1039, 1061, 1092, 1105, 1129, 1133, 1146, 1169, 1184, 1188, 1203, 1218, 1228, 1237, 1253, 1273, 1303, 1309, 1316, 1330, 1354, 1372, 1382, 1384, 1397, 1405, 1415, 1420, 1422, 1458, 1470, 1484, 1489, 1494, 1504, 1506, 1511, 1514, 1520, 1527, 2903, 2930, 2950, 3001, 3023, 3028, 3034, 3039, 3045, 3064, 3066, 3078, 3089, 3090, 3091, 3106, 3124, 3139, 3148
Zero-point energy: 762 kJ/mol
Entropy at 298.15 K (vibrations below 60 cm^-1 counted as 60): 449.0 J/(mol K)
Rotational constants (GHz): 1.369, 0.585, 0.505

CO[C@@H]1C[C@@H]2OCCC[C@H]2CN1C, C10H19NO2

Harmonic vibrations (cm^-1): 75, 90, 110, 169, 183, 214, 226, 242, 285, 336, 340, 345, 365, 377, 418, 468, 487, 531, 584, 622, 658, 800, 841, 879, 894, 927, 948, 955, 1007, 1016, 1033, 1059, 1093, 1115, 1126, 1131, 1142, 1152, 1163, 1184, 1185, 1204, 1219, 1226, 1237, 1256, 1270, 1290, 1301, 1322, 1327, 1346, 1371, 1378, 1385, 1401, 1403, 1410, 1421, 1429, 1457, 1470, 1484, 1492, 1494, 1496, 1507, 1508, 1510, 1514, 1527, 2894, 2924, 2933, 2949, 2976, 3013, 3026, 3032, 3038, 3062, 3065, 3072, 3089, 3090, 3095, 3109, 3118, 3140, 3150
Zero-point energy: 761 kJ/mol
Entropy at 298.15 K (vibrations below 60 cm^-1 counted as 60): 452.3 J/(mol K)
Rotational constants (GHz): 1.600, 0.516, 0.421

CO[C@@H]1C[C@H]2OCCC[C@@H]2CN1C, C10H19NO2

Harmonic vibrations (cm^-1): 45, 85, 99, 162, 196, 207, 238, 242, 264, 314, 342, 350, 364, 411, 425, 450, 500, 537, 570, 602, 704, 804, 861, 869, 890, 897, 928, 957, 1007, 1015, 1037, 1056, 1102, 1113, 1119, 1128, 1141, 1148, 1159, 1171, 1184, 1187, 1220, 1221, 1229, 1261, 1271, 1297, 1315, 1332, 1342, 1348, 1371, 1374, 1383, 1390, 1405, 1420, 1424, 1429, 1463, 1479, 1484, 1489, 1493, 1496, 1507, 1508, 1511, 1519, 1522, 2956, 2963, 2977, 2992, 2996, 3000, 3014, 3027, 3037, 3051, 3061, 3063, 3071, 3079, 3088, 3106, 3111, 3116, 3132
Zero-point energy: 761 kJ/mol
Entropy at 298.15 K (vibrations below 60 cm^-1 counted as 60): 455.3 J/(mol K)
Rotational constants (GHz): 1.395, 0.566, 0.455